Computed enthalpies of isomers (gas phase, 298.15 K)

C5H7NO3 (±1.7 kJ/mol)

isomer: enthalpy above the lowest of these (kJ/mol)
O=[N+]([O-])C/C=C/[C@@H]1CO1: 412
CC(=O)/C=C\C[N+](=O)[O-]: 290
N/C=C\[C@@H](C=O)C(=O)O: 0

C7H17N3 (±0.8 kJ/mol)

NC[C@@H]1CCC[C@@H](CN)N1: 9
NC[C@@H]1CCC[C@H](CN)N1: 0

C9H12F5NO2 (±1.1 kJ/mol)

COC(=O)N1C[C@@H](C(F)(F)F)CC[C@H]1C(F)F: 0
COC(=O)N1C[C@@H](C(F)(F)F)CC[C@@H]1C(F)F: 6

C7H9FO (±0.8 kJ/mol)

CC#CC/C(O)=C/CF: 0
CC#CC/C(O)=C\CF: 9

C10H11NO3 (±3 kJ/mol)

O=CC[C@@H](C[N+](=O)[O-])c1ccccc1: 296
CC(=O)O[C@@H](C=O)Cc1ccncc1: 36
O=CC[C@@H](Cc1ccncc1)C(=O)O: 0
O=CC[C@@H](Cc1ccccc1)[N+](=O)[O-]: 288
Cc1ccc(C[C@@H](C=O)[N+](=O)[O-])cc1: 296
O=N[C@@H](CCC(=O)O)c1ccccc1: 175
C[C@@H](CC=O)c1ccc([N+](=O)[O-])cc1: 292
O=N[C@@H](CCc1ccccc1)C(=O)O: 191

C14H16 (±1 kJ/mol)

C#C[C@@H]1CCCC[C@@H]1c1ccccc1: 2
C#C[C@@H]1CCCC[C@H]1c1ccccc1: 0

C13H16O2 (±3 kJ/mol)

CC(=O)C/C=C\[C@@H](O)c1ccc(C)cc1: 20
CC(=O)C/C=C\[C@@H](O)Cc1ccccc1: 22
CC(=O)C[C@@H](O)/C=C/c1ccc(C)cc1: 0

C5H8N2O (±0.8 kJ/mol)

N#C/C=C(\O)CCN: 7
N#C/C=C(/O)CCN: 0